## Bonds broken and formed (calculated, isolated molecules, 298.15 K, bond dissociation enthalpies in kJ/mol, machine-learned potential, ±2 kJ/mol)

CC(C)CCC(=O)OO + hydrogen fluoride, F → CC(C)F + CCC(=O)OO; broken C-C in CC(C)CCC(=O)OO 370, F-H in hydrogen fluoride, F 570; formed C-F in CC(C)F 482, C-H in CCC(=O)OO 428; ΔH 940 - 910 = 30 kJ/mol

CC(=O)CN=CC(C)C + hydrogen, [H][H] → acetaldehyde, CC=O + CN=CC(C)C; broken C-C in CC(=O)CN=CC(C)C 300, H-H in hydrogen, [H][H] 435; formed C-H in acetaldehyde, CC=O 373, C-H in CN=CC(C)C 374; ΔH 735 - 747 = -12 kJ/mol